## Effects of one substituent (computed, gas phase, 298.15 K, from a machine-learned potential, ±0.02 eV)

### Bond dissociation enthalpy

| substituent | molecule | product | bond dissociation enthalpy (eV) |
| --- | --- | --- | --- |
| bromo | CC(=O)Oc1cccc2cc(Br)[nH]c12 | CC(=O)Oc1cc[c]c2cc(Br)[nH]c12 + [H] | 4.879 |
| tert-butyl | CC(=O)Oc1cccc2cc(C(C)(C)C)[nH]c12 | CC(=O)Oc1cc[c]c2cc(C(C)(C)C)[nH]c12 + [H] | 4.927 |
| methyl | CC(=O)Oc1cccc2cc(C)[nH]c12 | CC(=O)Oc1cc[c]c2cc(C)[nH]c12 + [H] | 4.928 |
| acetamido | CC(=O)Nc1cc2cccc(OC(C)=O)c2[nH]1 | CC(=O)Nc1cc2[c]ccc(OC(C)=O)c2[nH]1 + [H] | 4.928 |
| hydroxymethyl | CC(=O)Oc1cccc2cc(CO)[nH]c12 | CC(=O)Oc1cc[c]c2cc(CO)[nH]c12 + [H] | 4.931 |
| mercapto | CC(=O)Oc1cccc2cc(S)[nH]c12 | CC(=O)Oc1cc[c]c2cc(S)[nH]c12 + [H] | 4.937 |
| carbamoyl | CC(=O)Oc1cccc2cc(C(N)=O)[nH]c12 | CC(=O)Oc1cc[c]c2cc(C(N)=O)[nH]c12 + [H] | 4.937 |
| fluoro | CC(=O)Oc1cccc2cc(F)[nH]c12 | CC(=O)Oc1cc[c]c2cc(F)[nH]c12 + [H] | 4.942 |

### Deprotonation enthalpy

| substituent | molecule | product | deprotonation enthalpy (eV) |
| --- | --- | --- | --- |
| nitro | CCN1CCC([N+](=O)[O-])CC1=O | CCN1CC[C-]([N+](=O)[O-])CC1=O | 15.133 |
| formyl | CCN1CCC(C=O)CC1=O | CCN1CC[C-](C=O)CC1=O | 15.385 |
| acetyl | CCN1CCC(C(C)=O)CC1=O | CCN1CC[C-](C(C)=O)CC1=O | 15.577 |
| carboxy | CCN1CCC(C(=O)O)CC1=O | CCN1CC[C-](C(=O)O)CC1=O | 15.602 |
| methylsulfonyl | CCN1CCC(S(C)(=O)=O)CC1=O | CCN1CC[C-](S(C)(=O)=O)CC1=O | 15.665 |
| methoxycarbonyl | CCN1CCC(C(=O)OC)CC1=O | CCN1CC[C-](C(=O)OC)CC1=O | 15.739 |
| cyano | CCN1CCC(C#N)CC1=O | CCN1CC[C-](C#N)CC1=O | 15.840 |
| carbamoyl | CCN1CCC(C(N)=O)CC1=O | CCN1CC[C-](C(N)=O)CC1=O | 15.914 |

### Loss of water

| substituent | molecule | product | reaction enthalpy (eV) |
| --- | --- | --- | --- |
| amino | NC(CO)CCl | C=C(N)CCl + O | 0.214 |
| 4-methoxyphenyl | COc1ccc(C(CO)CCl)cc1 | C=C(CCl)c1ccc(OC)cc1 + O | 0.313 |
| methyl | CC(CO)CCl | C=C(C)CCl + O | 0.340 |
| cyclobutyl | OCC(CCl)C1CCC1 | C=C(CCl)C1CCC1 + O | 0.357 |
| H | OCCCCl | C=CCCl + O | 0.441 |
| bromo | OCC(Br)CCl | C=C(Br)CCl + O | 0.512 |